Bonds broken and formed, computed (isolated molecules, 298.15 K, bond dissociation enthalpies in kJ/mol, machine-learned potential, ±2 kJ/mol)

COC(=O)C=NCN + hydrogen sulfide (S) -> NCN=CS + methyl formate (COC=O)
Broken: C-C in COC(=O)C=NCN 368.3, S-H in hydrogen sulfide (S) 380.5
Formed: C-S in NCN=CS 322.1, C-H in methyl formate (COC=O) 415.9
ΔH = 748.8 - 738.0 = 10.8 kJ/mol